Reaction thermochemistry (computed, gas phase, 298.15 K, from a machine-learned potential, ±0.03 eV)

reaction,ΔH (eV),Gibbs energy of reaction (eV)
CCN=C(CC(F)F)OC + ClCl (chlorine) ⇌ CCN=C(CC(F)F)OCCl + Cl (hydrogen chloride),-1.200,-1.187
CCN=C(CC(F)F)OC + C (methane) ⇌ CC(F)F + CCN=C(C)OC,0.011,-0.111
CCN=C(CC(F)F)OC + ClCl (chlorine) ⇌ CCN=C(CC(F)(F)Cl)OC + Cl (hydrogen chloride),-1.228,-1.188
CCN=C(CC(F)F)OC + [H][H] (hydrogen) ⇌ CCNC(CC(F)F)OC,-0.622,-0.269